Distorted molecules, calculated positions (pm), relaxed positions (pm), forces (nN, ±0.014) and work on the way back, half of force times distance (zJ). Atoms in the order of the SMILES, hydrogens last

NC[C@H](Cl)c1cccs1

atom x y z x0 y0 z0 Fx Fy Fz work
N1 50.3 -190.8 -149.4 48.9 -186.8 -148.3 -0.163 2.088 0.446 5
C2 -66.3 -194.8 -54.9 -61.4 -193.3 -54.6 3.526 0.809 0.078 9
C3 -42.0 -112.3 74.0 -41.5 -110.2 72.4 -0.317 1.525 -1.994 3
Cl4 -183.2 -136.1 178.1 -184.6 -136.5 179.2 -0.709 -0.088 0.730 1
C5 -20.5 35.6 45.4 -20.4 34.8 46.8 -0.556 -2.037 0.504 1
C6 82.1 111.8 89.0 83.9 111.9 90.2 2.493 2.214 1.096 3
C7 75.9 252.0 45.6 76.6 246.2 44.1 -3.208 -5.827 -1.296 17
C8 -33.9 262.6 -37.3 -33.6 268.0 -33.6 1.069 5.860 -0.146 16
S9 -129.4 127.4 -50.2 -128.5 126.6 -50.9 -0.843 -1.543 -0.483 0
H10 69.5 -91.0 -178.2 65.5 -91.4 -177.6 -0.468 -2.447 0.828 2
H11 136.7 -225.1 -104.2 134.5 -220.5 -106.3 -1.352 0.505 -0.381 3
H12 -154.9 -157.3 -104.0 -152.3 -159.4 -104.4 -0.330 -0.135 -0.327 0
H13 -76.9 -297.4 -24.9 -77.6 -297.0 -25.5 -0.663 -0.655 -0.011 0
H14 43.5 -148.8 128.1 43.9 -147.8 128.6 0.534 -0.309 0.251 0
H15 165.3 73.6 151.5 162.7 73.3 153.1 -1.208 0.280 -0.711 1
H16 146.1 324.1 68.6 148.9 322.5 67.6 1.747 2.141 0.481 0
H17 -65.1 360.0 -85.9 -64.6 359.6 -80.7 0.451 -2.379 0.935 3

Sum of the work: 64 zJ. Energy above the relaxed shape: 64 zJ

C=C(CO/C=C\c1ccco1)C1CC1

atom x y z x0 y0 z0 Fx Fy Fz work
C1 136.9 217.3 -224.0 138.4 213.3 -223.6 -2.455 -5.744 -2.644 9
C2 27.9 164.4 -167.5 30.1 165.2 -162.2 -1.616 1.737 2.619 6
C3 -23.6 238.7 -39.3 -22.3 231.6 -38.0 0.803 -2.812 0.132 11
O4 -27.1 139.6 76.9 -29.4 141.0 72.1 -3.492 3.302 -3.353 14
C5 89.7 109.3 127.7 91.4 105.0 121.7 1.272 -1.725 0.294 4
C6 108.7 -2.9 197.8 107.3 -5.0 196.6 -3.543 -1.299 0.510 4
C7 -9.2 -97.4 227.6 3.3 -99.8 227.5 15.230 1.915 1.918 93
C8 -129.7 -111.4 193.8 -129.9 -109.4 198.8 -9.231 -2.915 -0.871 -4
C9 -175.6 -237.3 255.5 -175.2 -231.0 258.5 2.993 0.406 1.359 4
C10 -62.8 -287.6 324.0 -67.2 -286.2 319.0 -4.216 3.848 -4.468 23
O11 43.7 -206.1 301.5 42.5 -208.1 301.4 -2.226 0.704 0.052 1
C12 -53.8 43.2 -207.3 -46.1 46.2 -207.8 2.259 3.870 -0.641 15
C13 -8.5 -83.1 -151.3 -7.1 -90.7 -157.4 -0.006 -3.659 0.247 13
C14 13.0 -58.3 -297.5 13.1 -54.5 -301.8 -0.859 0.884 -2.144 6
H15 180.9 167.0 -309.4 175.7 170.0 -315.2 -0.069 0.443 -0.187 1
H16 189.5 291.2 -180.9 191.7 298.5 -183.5 2.483 4.169 2.197 15
H17 43.2 323.4 -14.2 39.3 317.8 -11.5 -0.621 -0.773 0.040 3
H18 -126.9 273.3 -54.0 -124.9 265.2 -52.8 0.575 -0.398 0.605 3
H19 167.6 174.5 101.2 174.2 171.2 99.4 1.930 1.177 -0.135 5
H20 206.1 -26.7 237.0 205.5 -24.8 236.8 -0.175 -0.116 0.228 0
H21 -187.5 -43.5 134.8 -186.6 -37.7 142.6 -0.167 0.143 -0.083 0
H22 -278.1 -270.8 254.4 -274.8 -271.8 256.8 0.393 -0.479 0.139 1
H23 -52.7 -374.4 378.6 -52.2 -376.0 375.9 0.852 -2.350 1.702 0
H24 -158.5 66.7 -223.7 -152.8 62.6 -216.4 0.111 -0.603 0.334 3
H25 81.4 -91.7 -90.4 80.4 -95.9 -94.3 -0.592 0.707 -0.072 -1
H26 -83.2 -158.1 -127.3 -86.3 -159.3 -131.7 0.107 0.209 0.185 -1
H27 -56.0 -95.2 -376.1 -52.6 -98.7 -375.0 0.983 -0.392 1.373 3
H28 112.7 -35.0 -336.7 114.4 -39.0 -335.4 -0.724 -0.251 0.667 0

Sum of the work: 230 zJ. Energy above the relaxed shape: 229 zJ

C=C[C@H](OC/C=C\[SiH3])[Si](C)(C)C

atom x y z x0 y0 z0 Fx Fy Fz work
C1 264.8 59.7 -0.6 266.0 60.2 2.8 4.509 -3.039 8.363 16
C2 173.0 101.2 -76.9 173.1 99.2 -84.5 -3.233 3.006 -8.793 30
C3 26.5 90.6 -66.2 25.4 89.2 -62.5 -0.603 0.028 3.631 7
O4 -9.4 70.2 75.3 -8.9 68.1 74.4 -0.523 -0.775 -1.667 1
C5 -3.6 188.6 149.0 -2.6 187.3 149.7 0.337 0.332 -0.165 0
C6 -21.2 157.2 292.2 -22.1 158.8 294.7 -0.201 4.786 1.486 6
C7 -34.0 41.4 351.0 -33.0 38.2 351.4 -0.002 -3.706 -0.441 6
Si8 -27.9 -129.4 271.4 -26.1 -130.3 272.0 0.360 1.018 0.220 0
Si9 -52.7 -48.8 -164.5 -53.2 -50.2 -166.4 0.285 -0.462 -1.713 2
C10 25.2 -214.3 -127.0 24.7 -213.7 -123.8 0.395 1.098 2.123 4
C11 -234.3 -50.9 -128.0 -236.1 -50.7 -130.6 -0.664 2.235 -1.917 3
C12 -21.8 -7.8 -346.9 -21.1 -8.0 -345.7 1.499 -0.401 1.574 2
H13 372.1 69.8 -19.6 371.1 68.0 -20.8 -0.930 -0.115 -0.157 1
H14 234.9 19.3 103.1 238.3 20.1 99.3 1.046 0.766 -2.705 7
H15 203.0 141.5 -178.4 203.2 138.6 -181.1 -0.401 -0.487 1.761 -2
H16 -20.6 184.8 -94.2 -21.5 182.8 -96.9 -0.036 0.293 -0.577 1
H17 95.5 234.5 134.1 94.1 236.8 134.6 -0.370 0.337 0.090 1
H18 -81.8 261.1 117.6 -80.2 256.9 115.2 0.519 -0.449 -0.008 1
H19 -26.2 249.1 358.1 -26.9 248.0 356.5 0.184 -1.428 -1.362 2
H20 -46.4 37.4 457.1 -46.5 38.4 459.2 -0.106 0.386 0.862 1
H21 -138.3 -156.0 180.0 -138.4 -157.7 180.4 -0.387 -0.164 -0.251 0
H22 -37.4 -221.1 384.8 -36.8 -227.0 383.7 -0.134 -0.500 0.343 1
H23 100.0 -157.5 204.6 101.6 -157.6 203.6 0.121 -0.043 -0.103 0
H24 132.8 -214.5 -143.9 132.2 -211.8 -142.2 0.020 0.099 -0.068 0
H25 -18.6 -292.4 -184.5 -18.7 -293.3 -184.5 -0.669 -0.991 -0.888 0
H26 8.8 -238.0 -20.0 9.0 -238.8 -19.0 0.179 0.066 -0.819 0
H27 -251.3 -67.3 -24.7 -253.9 -70.2 -24.8 -0.444 -0.435 1.587 1
H28 -283.7 46.6 -155.7 -281.4 45.3 -155.4 0.949 -1.249 0.516 2
H29 -285.8 -125.2 -187.9 -287.1 -127.8 -188.4 -0.054 -0.539 0.039 1
H30 -61.1 87.8 -373.0 -60.5 90.4 -371.4 -0.366 1.408 -0.271 2
H31 86.7 -9.2 -368.9 85.6 -8.7 -368.3 -0.843 0.004 0.077 0
H32 -70.6 -78.7 -410.0 -69.2 -80.8 -411.3 -0.442 -1.074 -0.765 1

Sum of the work: 97 zJ. Energy above the relaxed shape: 98 zJ

FC(F)(F)Oc1ccc(Cl)s1

atom x y z x0 y0 z0 Fx Fy Fz work
F1 -355.7 43.0 -54.9 -355.1 37.2 -45.1 3.367 -5.430 2.740 30
C2 -235.0 -24.2 8.8 -238.3 -1.9 0.9 -4.137 25.182 -2.535 298
F3 -233.3 40.7 131.0 -230.6 28.6 130.2 -0.173 -4.032 -1.965 25
F4 -221.2 -139.1 4.6 -230.4 -134.3 -9.4 0.304 -12.146 -0.088 -30
O5 -141.0 59.9 -72.6 -143.3 60.9 -72.3 -8.818 -2.482 0.013 9
C6 -24.0 41.8 -35.2 -11.5 35.9 -42.3 15.075 -3.743 2.562 96
C7 43.9 -44.4 58.8 46.2 -44.3 51.0 -5.871 1.965 -0.844 -3
C8 181.0 -31.2 45.2 188.6 -37.1 44.3 -1.152 -8.428 11.028 16
C9 233.4 36.6 -43.1 231.7 47.2 -53.0 6.905 8.147 -10.000 87
Cl10 392.3 102.8 -96.7 393.1 84.4 -94.5 -1.446 -1.920 1.792 19
S11 117.9 102.8 -137.8 102.1 121.0 -139.8 -6.730 3.002 -3.085 84
H12 -2.1 -104.6 142.6 -8.0 -105.4 121.2 0.854 1.427 -1.973 18
H13 239.7 -80.8 114.5 255.5 -92.2 108.6 1.819 -1.542 2.357 16

Sum of the work: 664 zJ. Energy above the relaxed shape: 657 zJ

CC(C)(C)CC(=C=O)[N+](=O)[O-]

atom x y z x0 y0 z0 Fx Fy Fz work
C1 -50.0 -129.8 -66.2 -47.5 -137.1 -77.3 3.449 -8.908 -8.206 82
C2 -84.5 -16.7 8.7 -76.3 -19.3 15.3 16.561 0.111 8.574 96
C3 -54.5 -50.9 159.3 -47.2 -59.0 159.7 3.644 -13.505 -9.344 66
C4 -212.2 0.6 1.6 -222.8 21.6 2.3 -17.714 17.348 -4.119 275
C5 11.5 102.0 -21.6 8.8 102.9 -23.6 0.372 0.078 -1.169 1
C6 164.3 72.5 -16.8 157.1 81.2 -24.0 -14.245 -1.801 -15.139 98
C7 230.4 99.8 76.8 236.7 94.7 82.0 17.057 2.440 24.149 110
O8 297.5 103.9 180.0 299.1 108.8 177.6 -5.073 0.789 -7.437 7
N9 232.4 46.4 -141.0 228.8 43.6 -142.0 26.256 0.163 36.400 -66
O10 361.8 14.8 -121.8 350.0 24.8 -129.3 -3.989 2.093 -0.196 35
O11 182.0 34.9 -227.9 166.9 33.2 -246.5 -21.899 -3.761 -38.367 525
H12 -117.1 -218.4 -45.1 -111.0 -221.6 -50.7 1.067 1.574 -0.377 2
H13 -55.0 -110.9 -177.4 -66.3 -111.0 -181.4 -1.405 0.109 1.280 5
H14 54.5 -175.7 -76.5 56.2 -169.7 -69.0 -1.383 1.438 2.319 12
H15 -106.6 -148.3 184.0 -110.6 -142.4 189.6 0.202 1.844 -0.255 4
H16 -76.5 14.6 220.6 -66.6 23.9 228.0 -3.541 10.448 9.189 65
H17 49.5 -82.7 167.5 56.4 -90.6 172.3 0.278 0.614 0.232 -1
H18 -239.9 120.2 71.4 -246.0 105.8 67.7 0.829 -5.337 -2.452 40
H19 -291.9 -58.6 28.7 -288.0 -61.3 29.6 -1.424 -3.249 1.513 2
H20 -250.2 51.5 -102.2 -246.3 50.6 -100.2 1.478 -2.341 2.833 7
H21 -16.8 143.4 -118.5 -17.1 135.7 -124.3 0.686 -0.231 -0.648 3
H22 3.0 188.3 42.2 -14.5 185.4 44.1 -1.211 0.086 1.223 12

Sum of the work: 1381 zJ. Energy above the relaxed shape: 1259 zJ